## Computed isomers (isolated molecules, 298.15 K, ±0.17 kcal/mol)

### C5H7NO

isomer: ΔH relative to the lowest isomer listed (kcal/mol)
- C=C/C=C/C=N/O: 0.0
- C=C/C=C/C=N\O: 0.7
- C=C/C=C\C=N\O: 1.7
- C=C/C=C\C=N/O: 2.6

### C5H9BrO2

- COC/C=C/OCBr: 0.0
- COC/C=C\OCBr: 0.5